Computed acidities of CCN1CCOC(CN)C1 (isolated molecules, 298.15 K, from a machine-learned potential, ±0.02 eV):

ion formed,atom,deprotonation enthalpy (eV)
CCN1CCOC(C[NH-])C1,N,17.031